Calculated conformers (isolated molecules, atoms numbered as in the SMILES, hydrogens last, machine-learned potential, ±0.004 eV):

**Sc1ccc(-c2ccco2)[nH]1**

conformer	shape	relative energy (eV)
1	H12-S1-C2-C3 -95°; C4-C5-C6-C7 5°	0.000
2	H12-S1-C2-C3 -1°; C4-C5-C6-C7 180°	0.184
3	H12-S1-C2-C3 179°; C4-C5-C6-C7 -179°	0.217

**CC(C)c1ccc(F)[nH]1**

conformer	shape	relative energy (eV)
1	C1-C2-C4-C5 118°	0.000
2	C1-C2-C4-C5 -62°	0.036

**C[Si](C)(C)/C(=N/O)c1cocn1**

conformer	shape	relative energy (eV)
1	C1-Si2-C5-N6 -119°; C5-N6-O7-H22 180°; Si2-C5-C8-C9 179°	0.000
2	C1-Si2-C5-N6 120°; C5-N6-O7-H22 0°; Si2-C5-C8-C9 0°; hydrogen bond O7-H···N12 1.80 Å	0.200

**CC[C@@H](c1c(C#N)cncc1[N+](=O)[O-])C1CCCCC1**

conformer	shape	relative energy (eV)
1	C1-C2-C3-C4 132°; C2-C3-C4-C5 61°; C10-C11-N12-O13 -126°; C2-C3-C15-C16 56°; C3 on C15 equatorial	0.000
2	C1-C2-C3-C4 54°; C2-C3-C4-C5 46°; C10-C11-N12-O13 -126°; C2-C3-C15-C16 164°; C3 on C15 equatorial	0.015
3	C1-C2-C3-C4 153°; C2-C3-C4-C5 44°; C10-C11-N12-O13 50°; C2-C3-C15-C16 163°; C3 on C15 equatorial	0.048
4	C1-C2-C3-C4 -73°; C2-C3-C4-C5 -79°; C10-C11-N12-O13 106°; C2-C3-C15-C16 49°; C3 on C15 equatorial	0.071
5	C1-C2-C3-C4 64°; C2-C3-C4-C5 -151°; C10-C11-N12-O13 73°; C2-C3-C15-C16 -54°; C3 on C15 equatorial	0.076

**C[S@@](=O)NC(=S)Nc1ccco1**

conformer	shape	relative energy (eV)
1	C1-S2-N4-C5 90°; S2-N4-C5-S6 -17°; N4-C5-N7-C8 1°; C5-N7-C8-C9 -63°	0.000
2	C1-S2-N4-C5 91°; S2-N4-C5-S6 -19°; N4-C5-N7-C8 -4°; C5-N7-C8-C9 52°	0.007
3	C1-S2-N4-C5 90°; S2-N4-C5-S6 -17°; N4-C5-N7-C8 6°; C5-N7-C8-C9 129°	0.012
4	C1-S2-N4-C5 176°; S2-N4-C5-S6 -141°; N4-C5-N7-C8 -178°; C5-N7-C8-C9 -2°; hydrogen bond N7-H···O3 2.05 Å	0.028

**C[Si](C)(C)[C@@H]1N[C@@H]1S**

conformer	shape	relative energy (eV)
1	C1-Si2-C5-N6 11°; N6-C7-S8-H21 77°	0.000
2	C1-Si2-C5-N6 137°; N6-C7-S8-H21 -159°	0.071